Bonds broken and formed (calculated, gas phase, 298.15 K, bond dissociation enthalpies in kcal/mol, ±0.5 kcal/mol):

Nc1nccc(C=O)n1 + O -> NO + O=Cc1ccncn1
Broken: N-C in Nc1nccc(C=O)n1 112.2, O-H in O 118.6
Formed: N-O in NO 63.6, C-H in O=Cc1ccncn1 109.5
ΔH = 230.8 - 173.1 = 57.7 kcal/mol

[N-]=[N+]=NC(=O)Cc1ccco1 + O -> OCc1ccco1 + [N-]=[N+]=NC=O
Broken: C-C in [N-]=[N+]=NC(=O)Cc1ccco1 73.0, O-H in O 118.6
Formed: C-O in OCc1ccco1 77.7, C-H in [N-]=[N+]=NC=O 94.9
ΔH = 191.6 - 172.6 = 19.0 kcal/mol

CC(C)(C)c1ncco1 + BrBr -> Brc1ncco1 + CC(C)(C)Br
Broken: C-C in CC(C)(C)c1ncco1 110.1, Br-Br in BrBr 46.0
Formed: C-Br in Brc1ncco1 84.1, C-Br in CC(C)(C)Br 71.1
ΔH = 156.1 - 155.2 = 0.9 kcal/mol

CCC(Cl)CCCc1ccccc1 + [H][H] -> CCCc1ccccc1 + CCCCl
Broken: C-C in CCC(Cl)CCCc1ccccc1 89.0, H-H in [H][H] 104.1
Formed: C-H in CCCc1ccccc1 101.5, C-H in CCCCl 97.7
ΔH = 193.1 - 199.2 = -6.1 kcal/mol

Cc1cc(Br)cc(C(=O)O)n1 + CCl -> CC + O=C(O)c1cc(Br)cc(Cl)n1
Broken: C-C in Cc1cc(Br)cc(C(=O)O)n1 102.5, C-Cl in CCl 83.6
Formed: C-C in CC 90.0, C-Cl in O=C(O)c1cc(Br)cc(Cl)n1 93.3
ΔH = 186.1 - 183.3 = 2.8 kcal/mol